## Calculated conformers of CC(C)C[C@H](F)c1ccc(F)cc1 (gas phase, atoms numbered as in the SMILES, hydrogens last, ±0.004 eV)

{"conformer": "1", "shape": "C1-C2-C4-C5 177°; C2-C4-C5-F6 -58°; C4-C5-C7-C8 -80°", "relative_energy_ev": 0.000}
{"conformer": "2", "shape": "C1-C2-C4-C5 65°; C2-C4-C5-F6 -178°; C4-C5-C7-C8 -104°", "relative_energy_ev": 0.002}
{"conformer": "3", "shape": "C1-C2-C4-C5 171°; C2-C4-C5-F6 72°; C4-C5-C7-C8 -69°", "relative_energy_ev": 0.038}
{"conformer": "4", "shape": "C1-C2-C4-C5 65°; C2-C4-C5-F6 -72°; C4-C5-C7-C8 -83°", "relative_energy_ev": 0.043}
{"conformer": "5", "shape": "C1-C2-C4-C5 150°; C2-C4-C5-F6 -174°; C4-C5-C7-C8 -107°", "relative_energy_ev": 0.054}